# Enthalpies of isomers of C7H12N4O4, computed (gas phase, 298.15 K, ±0.03 eV)

{"isomer": "COCc1cnc(N(NCO)C(N)=O)o1", "enthalpy_above_the_lowest_of_these_ev": 0.000}
{"isomer": "NCC(O)(O)OC/C(=N/O)c1ccn[nH]1", "enthalpy_above_the_lowest_of_these_ev": 0.591}
{"isomer": "O=[N+]([O-])[C@@H]1CC[C@H](/C=N/O)CN1/C=N/O", "enthalpy_above_the_lowest_of_these_ev": 4.491}